# Conformers (computed, isolated molecules, atoms numbered as in the SMILES, hydrogens last, ±0.1 kcal/mol)

## C[Si](C)(CNO)[C@H]1CNCO1

conformer: shape, ΔE (kcal/mol)
1: C1-Si2-C4-N5 89°; Si2-C4-N5-O6 -60°; C4-N5-O6-H21 99°; C1-Si2-C7-C8 -178°; hydrogen bond O6-H···O11 1.86 Å, 0.00
2: C1-Si2-C4-N5 48°; Si2-C4-N5-O6 169°; C4-N5-O6-H21 125°; C1-Si2-C7-C8 174°; hydrogen bond N5-H···O11 2.25 Å, 1.45
3: C1-Si2-C4-N5 -154°; Si2-C4-N5-O6 178°; C4-N5-O6-H21 125°; C1-Si2-C7-C8 -43°, 1.67
4: C1-Si2-C4-N5 174°; Si2-C4-N5-O6 -174°; C4-N5-O6-H21 -126°; C1-Si2-C7-C8 -176°, 2.23
5: C1-Si2-C4-N5 -43°; Si2-C4-N5-O6 174°; C4-N5-O6-H21 125°; C1-Si2-C7-C8 66°, 2.27

## C[Si](C)(CNO)N1C[C@H](C(N)=O)C[C@H]2CCCC[C@@H]2C1

1: C1-Si2-C4-N5 -65°; Si2-C4-N5-O6 -166°; C4-N5-O6-H30 -123°; C1-Si2-N7-C8 -35°; C8-C9-C10-N11 141°; C13 on C14 equatorial; C20 on C19 equatorial, 0.00
2: C1-Si2-C4-N5 -175°; Si2-C4-N5-O6 168°; C4-N5-O6-H30 125°; C1-Si2-N7-C8 -109°; C8-C9-C10-N11 107°; C13 on C14 equatorial; C20 on C19 equatorial, 0.12
3: C1-Si2-C4-N5 -64°; Si2-C4-N5-O6 -168°; C4-N5-O6-H30 -124°; C1-Si2-N7-C8 -173°; C8-C9-C10-N11 -96°; C13 on C14 equatorial; C20 on C19 equatorial, 0.13
4: C1-Si2-C4-N5 163°; Si2-C4-N5-O6 -171°; C4-N5-O6-H30 -126°; C1-Si2-N7-C8 -47°; C8-C9-C10-N11 111°; C13 on C14 equatorial; C20 on C19 equatorial, 1.08
5: C1-Si2-C4-N5 -174°; Si2-C4-N5-O6 -170°; C4-N5-O6-H30 119°; C1-Si2-N7-C8 -174°; C8-C9-C10-N11 -44°; hydrogen bond O6-H···O12 1.92 Å, 1.09